**Conformers, calculated (gas phase, atoms numbered as in the SMILES, hydrogens last, ±0.1 kcal/mol)**

O=C(Oc1cnco1)[C@@]12NC[C@H]3CSCC[C@@H]3[C@@H]1CCCS2:

conformer: shape | relative energy (kcal/mol)
1: O1-C2-O3-C4 -4°; C2-O3-C4-C5 2°; O1-C2-C9-N10 -151° | 0.00
2: O1-C2-O3-C4 2°; C2-O3-C4-C5 2°; O1-C2-C9-N10 19° | 0.01
3: O1-C2-O3-C4 -2°; C2-O3-C4-C5 105°; O1-C2-C9-N10 -151° | 0.78
4: O1-C2-O3-C4 -2°; C2-O3-C4-C5 -4°; O1-C2-C9-N10 -159° | 0.95
5: O1-C2-O3-C4 -4°; C2-O3-C4-C5 2°; O1-C2-C9-N10 -149° | 1.50

CCO/C(CC(=O)N[C@@]1(Cl)[C@@H]([C@@H](C)CO)C[C@]1(F)NN)=N/O:

1: C1-C2-O3-C4 -179°; C2-O3-C4-C5 177°; O3-C4-C5-C6 -91°; C4-C5-C6-O7 130°; C5-C6-N8-C9 -174°; hydrogen bond N8-H···O22 2.08 Å | 0.00
2: C1-C2-O3-C4 -178°; C2-O3-C4-C5 175°; O3-C4-C5-C6 -91°; C4-C5-C6-O7 4°; C5-C6-N8-C9 170°; hydrogen bond O15-H···O7 2.19 Å | 1.04
3: C1-C2-O3-C4 83°; C2-O3-C4-C5 176°; O3-C4-C5-C6 -71°; C4-C5-C6-O7 -24°; C5-C6-N8-C9 7°; hydrogen bond N8-H···O15 2.24 Å | 2.23
4: C1-C2-O3-C4 81°; C2-O3-C4-C5 178°; O3-C4-C5-C6 -94°; C4-C5-C6-O7 129°; C5-C6-N8-C9 -173°; hydrogen bond N8-H···O22 1.94 Å; hydrogen bond O22-H···O15 1.95 Å | 3.09
5: C1-C2-O3-C4 177°; C2-O3-C4-C5 -175°; O3-C4-C5-C6 102°; C4-C5-C6-O7 -26°; C5-C6-N8-C9 163° | 4.44

CCO/C(CC(=O)N[C@@]1(Cl)[C@@H]([C@H](C)CO)C[C@@]1(F)NN)=N/O:

1: C1-C2-O3-C4 178°; C2-O3-C4-C5 -175°; O3-C4-C5-C6 90°; C4-C5-C6-O7 -113°; C5-C6-N8-C9 -169°; hydrogen bond N8-H···O22 2.02 Å; hydrogen bond N19-H···O7 2.18 Å | 0.00
2: C1-C2-O3-C4 -178°; C2-O3-C4-C5 178°; O3-C4-C5-C6 -119°; C4-C5-C6-O7 39°; C5-C6-N8-C9 -177° | 3.99
3: C1-C2-O3-C4 177°; C2-O3-C4-C5 -174°; O3-C4-C5-C6 90°; C4-C5-C6-O7 -22°; C5-C6-N8-C9 -160° | 5.41
4: C1-C2-O3-C4 79°; C2-O3-C4-C5 -170°; O3-C4-C5-C6 73°; C4-C5-C6-O7 29°; C5-C6-N8-C9 -167° | 6.99
5: C1-C2-O3-C4 -179°; C2-O3-C4-C5 -52°; O3-C4-C5-C6 97°; C4-C5-C6-O7 -137°; C5-C6-N8-C9 -172°; hydrogen bond N8-H···O22 1.99 Å; hydrogen bond O22-H···O15 2.02 Å | 7.49

CCO/C(CC(=O)N[C@@]1(Cl)[C@@H]([C@H](C)CO)C[C@@]1(F)NN)=N\O:

1: C1-C2-O3-C4 -179°; C2-O3-C4-C5 0°; O3-C4-C5-C6 70°; C4-C5-C6-O7 -157°; C5-C6-N8-C9 173°; hydrogen bond N8-H···O15 1.75 Å; hydrogen bond O15-H···O22 2.23 Å; hydrogen bond N20-H···O7 2.01 Å | 0.00
2: C1-C2-O3-C4 157°; C2-O3-C4-C5 -144°; O3-C4-C5-C6 63°; C4-C5-C6-O7 67°; C5-C6-N8-C9 -179°; hydrogen bond N8-H···O15 1.92 Å; hydrogen bond N19-H···O7 2.09 Å | 2.35
3: C1-C2-O3-C4 142°; C2-O3-C4-C5 -130°; O3-C4-C5-C6 67°; C4-C5-C6-O7 13°; C5-C6-N8-C9 173° | 5.80
4: C1-C2-O3-C4 -146°; C2-O3-C4-C5 130°; O3-C4-C5-C6 -67°; C4-C5-C6-O7 -22°; C5-C6-N8-C9 -176° | 7.37

CCO/C(CC(=O)N[C@@]1(Cl)[C@@H]([C@H](C)CO)C[C@]1(F)NN)=N/O:

1: C1-C2-O3-C4 78°; C2-O3-C4-C5 -172°; O3-C4-C5-C6 90°; C4-C5-C6-O7 -116°; C5-C6-N8-C9 -172°; hydrogen bond N8-H···O22 2.01 Å; hydrogen bond N19-H···O7 2.21 Å | 0.00
2: C1-C2-O3-C4 81°; C2-O3-C4-C5 177°; O3-C4-C5-C6 -91°; C4-C5-C6-O7 117°; C5-C6-N8-C9 177°; hydrogen bond N8-H···O22 2.02 Å; hydrogen bond N19-H···O7 2.19 Å | 0.79
3: C1-C2-O3-C4 79°; C2-O3-C4-C5 179°; O3-C4-C5-C6 -87°; C4-C5-C6-O7 157°; C5-C6-N8-C9 -179°; hydrogen bond N8-H···O15 1.99 Å; hydrogen bond O15-H···N21 2.17 Å | 1.45
4: C1-C2-O3-C4 78°; C2-O3-C4-C5 -172°; O3-C4-C5-C6 89°; C4-C5-C6-O7 -111°; C5-C6-N8-C9 -170°; hydrogen bond N8-H···O22 2.03 Å | 2.06
5: C1-C2-O3-C4 -177°; C2-O3-C4-C5 173°; O3-C4-C5-C6 -88°; C4-C5-C6-O7 3°; C5-C6-N8-C9 -170°; hydrogen bond N8-H···O15 1.93 Å | 5.48